Geometry (calculated, isolated molecules, Å, at the energy minimum):

21
C6H8F3NO3
C 0.8607 -0.1649 -1.4123
N -0.2062 -0.8916 0.6003
F 3.0338 0.3315 -2.1162
H -2.1807 -0.6383 1.3150
H -1.7128 2.7526 -1.0417
H 0.5258 0.2707 -2.3497
C -0.1429 -0.0041 -0.3015
H 1.0301 -1.2272 -1.5594
C -1.0092 1.9873 -1.3479
H -0.0434 2.4420 -1.5493
H 0.2690 -2.4957 1.5641
F 2.0902 1.7657 -0.8117
O -0.1654 -2.7849 2.3851
F 2.7723 -0.1171 -0.0268
C -1.1553 -0.7003 1.6816
C 2.1995 0.4559 -1.0801
O -0.9394 1.0811 -0.2457
O -1.7940 -1.9170 3.6318
C -1.0815 -1.8534 2.6694
H -0.9612 0.2217 2.2315
H -1.3895 1.4860 -2.2366
SMILES: CO/C(CC(F)(F)F)=N\CC(=O)O

22
C7H9F3N2O
F -0.0179 -1.5139 -3.3750
C 0.1039 2.6096 0.5617
F -1.5841 -0.6128 -2.2015
H 0.4577 -1.0690 2.8074
H -0.7575 1.4083 -1.0105
N -0.5106 0.2715 0.7872
H 0.2849 -2.8359 2.5919
N 2.5541 2.0599 -0.1777
H 0.8441 0.1689 -1.6252
H -1.8444 1.7705 0.3210
H 1.4223 -1.4530 -1.2496
H -1.1015 -1.7418 2.3082
O 0.3922 -1.8092 0.8713
C 0.0846 -0.6846 0.2075
C -0.0229 -1.8593 2.2362
C -0.8209 1.4907 0.0759
C 0.5562 -0.7975 -1.2219
H -0.1957 3.5667 0.1368
F -0.8926 -2.5949 -1.7300
H 0.0544 2.6813 1.6470
C -0.4920 -1.3885 -2.1317
C 1.4859 2.3329 0.1708
SMILES: CO/C(CC(F)(F)F)=N/CCC#N

25
C7H11F3N2O2
H -2.0857 3.2385 -1.5048
H 2.4706 0.6305 0.6469
H -1.1960 0.0538 1.9573
C 1.8647 -0.0340 1.2544
F 3.3172 -1.8585 0.9007
H -1.5752 -1.6368 2.3314
H 1.4431 0.5330 2.0829
H -3.2853 2.2737 -2.3561
O -1.9839 0.8712 -0.3581
F 2.1671 -1.8758 2.7195
F 3.7954 -0.4871 2.4926
C -2.2185 2.3987 -2.1811
O -0.1442 -1.4083 0.9354
C 2.7847 -1.0766 1.8409
C -1.6992 1.1526 -1.5103
H -1.0288 -1.3602 -1.1212
C 0.7876 -0.6058 0.3705
C -0.2850 -0.8096 -1.6904
H -0.5472 0.7159 -3.1310
N -0.9319 0.3366 -2.2852
H -1.7288 2.6092 -3.1291
H 0.1023 -1.4345 -2.4913
C -0.7742 -0.9345 2.1295
H -0.0812 -0.9319 2.9684
N 0.8326 -0.3602 -0.8720
SMILES: CO/C(CC(F)(F)F)=N\CNC(C)=O

19
C5H8F3NO2
F -1.5909 -0.6011 -2.1713
F -0.7632 -2.2541 -1.0732
H 1.5037 -0.8778 -1.1987
H 2.2211 -1.1535 1.0004
H 1.1827 -1.8331 2.2632
N -0.4198 1.4256 0.0145
H 0.7275 0.5008 -1.9898
H -1.6424 3.4176 0.2898
H -0.0998 1.9048 2.0423
C -0.4560 -1.2345 -1.8893
C 1.2114 -1.4888 1.2356
C 0.5791 -0.3130 -1.2869
H -1.7409 1.3928 1.6133
C -0.8720 1.9675 1.2766
O 0.2890 -0.4031 1.1755
H 0.9176 -2.3007 0.5759
C 0.1358 0.2905 0.0197
F 0.0041 -1.7672 -3.0272
O -1.1868 3.3271 1.1296
SMILES: CO/C(CC(F)(F)F)=N\CO

23
C6H10F3NO2S
F -2.8026 1.2038 -0.3926
S 1.6329 1.0300 -1.7399
C 0.4080 1.5128 -0.4695
C -0.5253 -0.4626 0.3567
F -3.4161 -0.6126 0.5841
C -1.4829 -0.7147 -0.7807
H -1.6000 -1.7880 -0.9039
H 3.8298 0.3853 -1.2486
H 3.3021 1.7156 -0.1825
H 2.7320 0.0410 0.1232
O 1.2145 -0.3133 -2.2192
H 0.7710 2.4428 -0.0324
N 0.2784 0.5058 0.5379
C -2.8496 -0.1321 -0.5238
H -0.0329 -2.1680 3.0398
F -3.6717 -0.3978 -1.5433
C 3.0189 0.7658 -0.6335
C 0.1981 -1.3071 2.4230
H -0.0288 -0.3815 2.9461
H -1.0976 -0.3071 -1.7097
H 1.2480 -1.3055 2.1400
H -0.4986 1.7277 -1.0377
O -0.6277 -1.4403 1.2665
SMILES: CO/C(CC(F)(F)F)=N/C[S@@](C)=O